Heats of reaction (calculated, gas phase, 298.15 K, from a machine-learned potential, ±0.6 kcal/mol)

reaction	type	heat of reaction (kcal/mol)
Sc1cc(Cl)no1 + ClCl = Sc1onc(Cl)c1Cl + Cl	chlorination of the aromatic ring	-24.3